Calculated isomers (isolated molecules, 298.15 K, machine-learned potential, ±0.2 kcal/mol):

C6H7F3O2:

isomer,relative enthalpy (kcal/mol)
COC(=O)/C(C)=C\C(F)(F)F,2.8
COC(=O)/C(C)=C/C(F)(F)F,0.0

C9H8FNO2:

isomer,relative enthalpy (kcal/mol)
O=[N+]([O-])/C=C\c1cccc(CF)c1,5.5
O=[N+]([O-])/C=C/c1cccc(CF)c1,0.0

C4H7N5O:

isomer,relative enthalpy (kcal/mol)
NCO/N=C/c1ncn[nH]1,1.6
NCO/N=C\c1ncn[nH]1,0.0

C18H24BrNOS3:

isomer,relative enthalpy (kcal/mol)
Cc1ccc([C@@H](C)[C@@H]2SCC[C@]3(/C=N\O)C[C@@H](Br)SC[C@@H]3S2)cc1,6.4
Cc1ccc([C@@H](C)[C@@H]2SCC[C@@]3(/C=N/O)C[C@H](Br)SC[C@H]3S2)cc1,0.0
Cc1ccc([C@@H](C)[C@@H]2SCC[C@@]3(/C=N/O)C[C@H](Br)SC[C@@H]3S2)cc1,3.9
Cc1ccc([C@@H](C)[C@@H]2SCC[C@]3(/C=N/O)C[C@H](Br)SC[C@@H]3S2)cc1,3.0

C5H7F3OS:

isomer,relative enthalpy (kcal/mol)
FC(F)(F)O[C@@H]1CC[C@@H]1S,1.8
FC(F)(F)O[C@@H]1CC[C@H]1S,0.0

C13H17BrClNO3S:

isomer,relative enthalpy (kcal/mol)
COC(=O)[C@@H]1[C@@H](Cl)CC[C@@H]2C[C@@](O)(C#N)[C@H](Br)[C@@]21SC,1.2
COC(=O)[C@@H]1[C@@H](Cl)CC[C@@H]2C[C@@](O)(C#N)[C@H](Br)[C@]21SC,0.1
COC(=O)[C@@H]1[C@H](Cl)CC[C@H]2C[C@@](O)(C#N)[C@@H](Br)[C@]21SC,0.0
COC(=O)[C@@H]1[C@H](Cl)CC[C@@H]2C[C@@](O)(C#N)[C@H](Br)[C@]21SC,5.1